Computed conformers (isolated molecules, atoms numbered as in the SMILES, hydrogens last, ±0.004 eV)

C1=C[C@@H](C2CC2)C=C[C@@H]1C1CC1

conformer,shape,ΔE (eV)
1,C2-C3-C4-C5 -153°; C8-C9-C10-C11 83°,0.000
2,C2-C3-C4-C5 44°; C8-C9-C10-C11 154°,0.054
3,C2-C3-C4-C5 -28°; C8-C9-C10-C11 -44°,0.108

c1ccc([C@@H]2C=C[C@@H](C3CC3)C=C2)cc1

conformer,shape,ΔE (eV)
1,C3-C4-C5-C6 62°; C7-C8-C9-C10 -83°,0.000
2,C3-C4-C5-C6 -118°; C7-C8-C9-C10 80°,0.053

C1=C[C@@H](C2CCC2)C=C[C@@H]1C1CCC1

conformer,shape,ΔE (eV)
1,C2-C3-C4-C5 -170°; C9-C10-C11-C12 170°,0.000
2,C2-C3-C4-C5 70°; C9-C10-C11-C12 171°,0.033
3,C2-C3-C4-C5 74°; C9-C10-C11-C12 65°,0.054
4,C2-C3-C4-C5 -167°; C9-C10-C11-C12 65°,0.055
5,C2-C3-C4-C5 177°; C9-C10-C11-C12 -69°,0.067